Conformers of C#Cc1nc([C@H]([C@@H](CCl)[C@H](N)c2ccnc(CN)n2)N(C)C)no1, calculated (gas phase, atoms numbered as in the SMILES, hydrogens last, ±0.4 kJ/mol):

conformer: shape | energy above the lowest (kJ/mol)
- 1: N4-C5-C6-C7 -148°; C5-C6-C7-C8 67°; C6-C7-C8-Cl9 -153°; C6-C7-C10-N11 -57°; C7-C10-N11-H31 -127°; hydrogen bond N11-H···N19 2.15 Å | 0.0
- 2: N4-C5-C6-C7 -145°; C5-C6-C7-C8 55°; C6-C7-C8-Cl9 -175°; C6-C7-C10-N11 70°; C7-C10-N11-H31 -69°; hydrogen bond N11-H···N20 2.18 Å | 0.6
- 3: N4-C5-C6-C7 -140°; C5-C6-C7-C8 61°; C6-C7-C8-Cl9 179°; C6-C7-C10-N11 -81°; C7-C10-N11-H31 -55° | 0.7
- 4: N4-C5-C6-C7 -106°; C5-C6-C7-C8 60°; C6-C7-C8-Cl9 -97°; C6-C7-C10-N11 -60°; C7-C10-N11-H31 -160°; hydrogen bond N11-H···N19 2.19 Å | 4.8
- 5: N4-C5-C6-C7 -132°; C5-C6-C7-C8 76°; C6-C7-C8-Cl9 -67°; C6-C7-C10-N11 -58°; C7-C10-N11-H31 53° | 12.7